Reaction energies, calculated (gas phase, 298.15 K, from a machine-learned potential, ±3 kJ/mol):

reaction,type,heat of reaction (kJ/mol),ΔG (kJ/mol)
FC1OCCC2CCOCC21 + ClCl → FC1OCCC2(Cl)CCOCC12 + Cl,chlorination of a saturated carbon,-123,-119
FC1OCCC2CCOCC21 + ClCl → FC1OCCC2CCOC(Cl)C21 + Cl,chlorination of a saturated carbon,-125,-124